**Bond dissociation enthalpy by substituent (computed, gas phase, 298.15 K, ±2 kJ/mol)**

substituent: molecule; product; bond dissociation enthalpy (kJ/mol)
H: O=CCC(=O)CC(=O)O; [CH2]C=O + O=[C]CC(=O)O; 323.9
ethynyl: C#CC(=O)CC(=O)CC(=O)O; C#CC([CH2])=O + O=[C]CC(=O)O; 326.3
methyl: CC(=O)CC(=O)CC(=O)O; [CH2]C(C)=O + O=[C]CC(=O)O; 334.4
dimethylphosphino: CP(C)C(=O)CC(=O)CC(=O)O; [CH2]C(=O)P(C)C + O=[C]CC(=O)O; 336.0
methylsulfinyl: CS(=O)C(=O)CC(=O)CC(=O)O; [CH2]C(=O)S(C)=O + O=[C]CC(=O)O; 336.7
methoxy: COC(=O)CC(=O)CC(=O)O; [CH2]C(=O)OC + O=[C]CC(=O)O; 338.4

dimethylamino: CC(C)N1CCN(N(C)C)CC1; CC(C)N1C[CH]N(N(C)C)CC1 + [H]; 365.4
tert-butyl: CC(C)N1CCN(C(C)(C)C)CC1; CC(C)N1C[CH]N(C(C)(C)C)CC1 + [H]; 385.3
ethyl: CCN1CCN(C(C)C)CC1; CCN1[CH]CN(C(C)C)CC1 + [H]; 389.7
acetyl: CC(=O)N1CCN(C(C)C)CC1; CC(=O)N1[CH]CN(C(C)C)CC1 + [H]; 390.0
cyclopropyl: CC(C)N1CCN(C2CC2)CC1; CC(C)N1C[CH]N(C2CC2)CC1 + [H]; 392.0
mercapto: CC(C)N1CCN(S)CC1; CC(C)N1C[CH]N(S)CC1 + [H]; 397.3
acetamido: CC(=O)NN1CCN(C(C)C)CC1; CC(=O)NN1[CH]CN(C(C)C)CC1 + [H]; 398.6
trifluoromethyl: CC(C)N1CCN(C(F)(F)F)CC1; CC(C)N1C[CH]N(C(F)(F)F)CC1 + [H]; 404.0

phenyl: CC(N)Cc1ccccc1; CC(N)[CH]c1ccccc1 + [H]; 377.6
acetyl: CC(=O)CC(C)N; CC(=O)[CH]C(C)N + [H]; 391.9
dimethylamino: CC(N)CN(C)C; CC(N)[CH]N(C)C + [H]; 393.2
methoxycarbonyl: COC(=O)CC(C)N; COC(=O)[CH]C(C)N + [H]; 399.8
methoxy: COCC(C)N; CO[CH]C(C)N + [H]; 402.6
acetoxy: CC(=O)OCC(C)N; CC(=O)O[CH]C(C)N + [H]; 413.4
aminomethyl: CC(N)CCN; CC(N)[CH]CN + [H]; 416.9
fluoro: CC(N)CF; CC(N)[CH]F + [H]; 421.0